## Calculated reaction enthalpies from bond strengths (isolated molecules, 298.15 K, bond dissociation enthalpies in kcal/mol, ±0.6 kcal/mol)

COC(=O)c1cnc(C(=O)O)cn1 + chlorine (ClCl) → hydrogen chloride (Cl) + COC(=O)c1cnc(C(=O)O)c(Cl)n1: ΔH -24.4 kcal/mol
  broken: H-C in COC(=O)c1cnc(C(=O)O)cn1 110.2, Cl-Cl in chlorine (ClCl) 57.8
  formed: H-Cl in hydrogen chloride (Cl) 103.0, C-Cl in COC(=O)c1cnc(C(=O)O)c(Cl)n1 89.4

COC(=O)c1cccc(C(=O)COC(C)=O)c1 + methane (C) → ethane (CC) + COC(=O)c1cccc(C(=O)COC=O)c1: ΔH 10.5 kcal/mol
  broken: C-C in COC(=O)c1cccc(C(=O)COC(C)=O)c1 96.0, C-H in methane (C) 104.7
  formed: C-C in ethane (CC) 90.0, C-H in COC(=O)c1cccc(C(=O)COC=O)c1 100.2